**Conformers, computed (gas phase, atoms numbered as in the SMILES, hydrogens last, from a machine-learned potential, ±0.4 kJ/mol)**

C=C[C@H](OC/C=C\C#N)C(=O)O:

{"conformer": "1", "shape": "C1-C2-C3-O4 -116°; C2-C3-O4-C5 77°; C3-O4-C5-C6 78°; O4-C5-C6-C7 -121°; C2-C3-C10-O11 -55°; hydrogen bond O12-H···O4 1.88 Å", "relative_energy_kj_per_mol": 0.00}
{"conformer": "2", "shape": "C1-C2-C3-O4 0°; C2-C3-O4-C5 150°; C3-O4-C5-C6 70°; O4-C5-C6-C7 -124°; C2-C3-C10-O11 111°", "relative_energy_kj_per_mol": 0.08}
{"conformer": "3", "shape": "C1-C2-C3-O4 2°; C2-C3-O4-C5 166°; C3-O4-C5-C6 -179°; O4-C5-C6-C7 -150°; C2-C3-C10-O11 113°", "relative_energy_kj_per_mol": 1.76}
{"conformer": "4", "shape": "C1-C2-C3-O4 -132°; C2-C3-O4-C5 171°; C3-O4-C5-C6 176°; O4-C5-C6-C7 132°; C2-C3-C10-O11 99°", "relative_energy_kj_per_mol": 1.79}
{"conformer": "5", "shape": "C1-C2-C3-O4 5°; C2-C3-O4-C5 86°; C3-O4-C5-C6 -172°; O4-C5-C6-C7 -128°; C2-C3-C10-O11 -53°; hydrogen bond O12-H···O4 1.91 Å", "relative_energy_kj_per_mol": 3.00}

C[C@H]1CCC(=O)[C@H](Cl)C1:

{"conformer": "1", "shape": "differs in other angles", "relative_energy_kj_per_mol": 0.00}
{"conformer": "2", "shape": "differs in other angles", "relative_energy_kj_per_mol": 11.14}
{"conformer": "3", "shape": "differs in other angles", "relative_energy_kj_per_mol": 19.61}
{"conformer": "4", "shape": "differs in other angles", "relative_energy_kj_per_mol": 22.74}

C[C@H]1CCC(=O)[C@@H](Cl)C1:

{"conformer": "1", "shape": "differs in other angles", "relative_energy_kj_per_mol": 0.00}
{"conformer": "2", "shape": "differs in other angles", "relative_energy_kj_per_mol": 16.62}
{"conformer": "3", "shape": "differs in other angles", "relative_energy_kj_per_mol": 18.00}

CC(=O)Nc1ccc(SC=O)cc1OC(F)(F)F:

{"conformer": "1", "shape": "C1-C2-N4-C5 178°; C2-N4-C5-C6 6°; C7-C8-S9-C10 118°; C8-S9-C10-O11 2°; C12-C13-O14-C15 -78°", "relative_energy_kj_per_mol": 0.00}
{"conformer": "2", "shape": "C1-C2-N4-C5 179°; C2-N4-C5-C6 0°; C7-C8-S9-C10 118°; C8-S9-C10-O11 2°; C12-C13-O14-C15 -29°", "relative_energy_kj_per_mol": 2.49}
{"conformer": "3", "shape": "C1-C2-N4-C5 176°; C2-N4-C5-C6 6°; C7-C8-S9-C10 -78°; C8-S9-C10-O11 179°; C12-C13-O14-C15 -78°", "relative_energy_kj_per_mol": 2.54}
{"conformer": "4", "shape": "C1-C2-N4-C5 -178°; C2-N4-C5-C6 4°; C7-C8-S9-C10 -80°; C8-S9-C10-O11 180°; C12-C13-O14-C15 -79°", "relative_energy_kj_per_mol": 2.61}
{"conformer": "5", "shape": "C1-C2-N4-C5 177°; C2-N4-C5-C6 3°; C7-C8-S9-C10 76°; C8-S9-C10-O11 -1°; C12-C13-O14-C15 -2°", "relative_energy_kj_per_mol": 3.61}

O=C(O)C[C@H]1CC[C@H]1C1CCC1:

{"conformer": "1", "shape": "O1-C2-O3-H13 -1°; O1-C2-C4-C5 -9°; C2-C4-C5-C6 -177°; C7-C8-C9-C10 -180°", "relative_energy_kj_per_mol": 0.00}
{"conformer": "2", "shape": "O1-C2-O3-H13 0°; O1-C2-C4-C5 -1°; C2-C4-C5-C6 -176°; C7-C8-C9-C10 37°", "relative_energy_kj_per_mol": 4.33}
{"conformer": "3", "shape": "O1-C2-O3-H13 0°; O1-C2-C4-C5 4°; C2-C4-C5-C6 75°; C7-C8-C9-C10 -76°", "relative_energy_kj_per_mol": 4.69}
{"conformer": "4", "shape": "O1-C2-O3-H13 0°; O1-C2-C4-C5 153°; C2-C4-C5-C6 -175°; C7-C8-C9-C10 -75°", "relative_energy_kj_per_mol": 4.82}
{"conformer": "5", "shape": "O1-C2-O3-H13 0°; O1-C2-C4-C5 -106°; C2-C4-C5-C6 71°; C7-C8-C9-C10 -75°", "relative_energy_kj_per_mol": 5.85}

O=C(O)C[C@H]1CC[C@@H]1C1CCC1:

{"conformer": "1", "shape": "O1-C2-O3-H13 -1°; O1-C2-C4-C5 -31°; C2-C4-C5-C6 177°; C7-C8-C9-C10 174°", "relative_energy_kj_per_mol": 0.00}
{"conformer": "2", "shape": "O1-C2-O3-H13 0°; O1-C2-C4-C5 4°; C2-C4-C5-C6 70°; C7-C8-C9-C10 75°", "relative_energy_kj_per_mol": 0.29}
{"conformer": "3", "shape": "O1-C2-O3-H13 -1°; O1-C2-C4-C5 -10°; C2-C4-C5-C6 -179°; C7-C8-C9-C10 52°", "relative_energy_kj_per_mol": 0.34}
{"conformer": "4", "shape": "O1-C2-O3-H13 0°; O1-C2-C4-C5 118°; C2-C4-C5-C6 -173°; C7-C8-C9-C10 69°", "relative_energy_kj_per_mol": 0.89}
{"conformer": "5", "shape": "O1-C2-O3-H13 0°; O1-C2-C4-C5 6°; C2-C4-C5-C6 70°; C7-C8-C9-C10 -52°", "relative_energy_kj_per_mol": 1.95}